Calculated acidities (gas phase, 298.15 K, machine-learned potential, ±0.03 eV):

**CCCNS(=O)(=O)CC1CC1**

ion formed: atom; deprotonation enthalpy (eV)
- CCC[N-]S(=O)(=O)CC1CC1: N; 15.027
- CCCNS(=O)(=O)[CH-]C1CC1: C; 15.939

**methoxyacetylene (C#COC)**

- [C-]#COC: C; 16.528

**O=C(Cc1ccc(F)cc1)NCB(O)O**

- O=C(Cc1ccc(F)cc1)[N-]CB(O)O: N; 14.908
- O=C([CH-]c1ccc(F)cc1)NCB(O)O: C; 15.006
- O=C(Cc1ccc(F)cc1)NCB([O-])O: O; 15.083

**C#Cc1cccc(C(=O)COC)c1**

- C#Cc1cccc(C(=O)[CH-]OC)c1: C; 15.378
- [C-]#Cc1cccc(C(=O)COC)c1: C; 15.813

**CSNC(=O)NN(C)C**

- CS[N-]C(=O)NN(C)C: N; 15.253
- CSNC(=O)[N-]N(C)C: N; 15.376

**COC(=O)C1CCC(=O)C(C(=O)OC)C1**

- COC(=O)[C-]1CC(C(=O)OC)CCC1=O: C; 14.947
- COC(=O)C1C[CH-]C(=O)C(C(=O)OC)C1: C; 15.536
- COC(=O)[C-]1CCC(=O)C(C(=O)OC)C1: C; 15.602

**O=C1OC(C(=O)O)CC1Cc1ccccc1**

- O=C1OC(C(=O)[O-])CC1Cc1ccccc1: O; 14.309
- O=C1OC(C(=O)O)C[C-]1Cc1ccccc1: C; 15.120
- O=C(O)[C-]1CC(Cc2ccccc2)C(=O)O1: C; 15.597

**CC(C)c1cc(C(O)(F)c2cncnc2)cc(C=O)c1Cl**

- CC(C)c1cc(C([O-])(F)c2cncnc2)cc(C=O)c1Cl: O; 14.397

**C#CC=CCc1ccc([N+](=O)[O-])cc1**

- [C-]#CC=CCc1ccc([N+](=O)[O-])cc1: C; 15.717